## Computed geometry (isolated molecules, Å, at the energy minimum)

### c1coc([C@@H]2CC[C@H](c3ccco3)C2)c1, C13H14O2

Rotational constants (GHz): 1.279, 0.379, 0.317

29
c1coc([C@@H]2CC[C@H](c3ccco3)C2)c1 C13H14O2
H 0.4267 3.6289 3.7556
C -0.5680 0.5068 -3.5712
H -0.7485 1.2328 -1.4427
O -0.5092 -1.6420 -2.9765
C -0.4730 -0.7666 -4.0181
H -1.8078 -1.3785 1.2515
H 1.5481 -0.1082 -0.1663
H 0.7409 -2.9808 0.4838
H -1.5880 0.0814 0.3117
C 0.1830 -0.5066 1.4616
C 0.7905 -2.1249 -0.1935
H 0.2862 3.9468 1.0480
H 0.3658 0.9043 4.1161
C -0.6398 -1.6823 -0.5651
H 1.3717 -2.4167 -1.0663
C -0.6728 0.4197 -2.1433
C -1.0939 -0.8306 0.6394
H 0.2068 -1.1452 2.3466
C 0.3311 1.4453 3.1869
H 2.2596 -1.1164 1.0979
H -1.2874 -2.5472 -0.7108
H -0.3872 -1.2028 -4.9956
C 0.2931 3.0671 1.6640
C 0.3621 2.8665 3.0001
C 0.2471 0.8920 1.9503
H -0.5684 1.3958 -4.1762
C -0.6357 -0.9028 -1.8344
O 0.2216 1.8773 1.0038
C 1.3456 -0.9130 0.5422

### c1csc([C@@H]2CC[C@@H]([C@@H]3CO3)C2)c1, C11H14OS

Rotational constants (GHz): 1.766, 0.344, 0.334

27
c1csc([C@@H]2CC[C@@H]([C@@H]3CO3)C2)c1 C11H14OS
H -5.2208 0.5002 0.1380
H 4.0705 0.6692 2.5118
H 2.2453 0.5402 2.6649
H 0.5764 0.9245 1.2834
C 0.1436 -0.3464 -1.7075
C -1.9408 -0.0682 -0.2525
H -0.2253 0.0476 -2.6533
C -3.0416 0.7411 -0.1988
H 2.2837 -0.6874 -2.0861
H 3.9436 -0.0696 0.1376
C -0.5202 0.3237 -0.4969
H -0.0575 -1.4211 -1.6905
H -2.9824 1.8102 -0.3407
C 1.7810 -0.4110 0.0360
C -4.2505 0.0349 0.0599
C 0.4482 0.0292 0.6774
C 1.6229 -0.0913 -1.4576
H 1.8516 0.9637 -1.6287
H 0.0462 -0.7535 1.3196
C 3.0155 0.2074 0.6294
O 2.9509 1.5977 0.9594
H -0.5217 1.4015 -0.6761
H -4.7738 -2.0751 0.3978
C 3.1076 0.6462 2.0188
C -4.0471 -1.3060 0.1995
S -2.3922 -1.7130 0.0151
H 1.8869 -1.4950 0.1400

### c1csc([C@@H]2CC[C@H]([C@@H]3CO3)C2)c1, C11H14OS

Rotational constants (GHz): 1.835, 0.342, 0.320

27
c1csc([C@@H]2CC[C@H]([C@@H]3CO3)C2)c1 C11H14OS
C -2.3734 3.5154 -0.6552
H 0.7454 -2.0506 1.7303
H -1.5816 3.0899 1.3722
H 1.4076 0.5302 -1.0214
C -2.2417 2.9656 -1.8960
H -0.0011 1.1528 1.5990
H -2.6954 3.2839 -2.8188
H 2.1734 -0.1929 1.8434
C 1.9557 -0.4817 0.8139
S -1.2001 1.6045 -1.8737
H 1.0656 -2.0928 -1.3115
C -0.9229 1.7525 -0.1765
C 0.7972 -1.5029 0.7893
H 2.8698 -0.8949 0.3896
O 1.9402 -3.5465 -0.0541
H 0.0815 -4.2136 0.7368
H -1.2629 -0.8609 1.2732
H 1.9727 1.6426 0.2235
C -1.6162 2.8178 0.3276
H -0.8965 -0.8980 -0.4406
H 0.3137 -4.4682 -1.0684
C 0.5565 -3.8952 -0.1831
C 0.9939 -2.5075 -0.3083
C -0.0308 0.8090 0.5608
H -2.9827 4.3816 -0.4500
C 1.4126 0.7241 0.0551
C -0.4803 -0.6643 0.5426